## Conformers, computed (gas phase, atoms numbered as in the SMILES, hydrogens last, ±0.1 kcal/mol)

### C[P@@](CCOc1ccccc1Br)N1CN[C@H]2CCC[C@@]2(CCO)C1

conformer,shape,ΔE (kcal/mol)
1,C1-P2-C3-C4 -173°; P2-C3-C4-O5 -169°; C3-C4-O5-C6 74°; C4-O5-C6-C7 12°; C1-P2-N13-C14 -34°; P2 on N13 equatorial; C17 on C16 axial; C19 on C20 equatorial; C21 on C20 axial,0.00
2,C1-P2-C3-C4 -79°; P2-C3-C4-O5 -176°; C3-C4-O5-C6 -180°; C4-O5-C6-C7 0°; C1-P2-N13-C14 159°; P2 on N13 equatorial; C17 on C16 axial; C19 on C20 equatorial; C21 on C20 axial; hydrogen bond N15-H···O23 2.15 Å,3.22
3,C1-P2-C3-C4 -178°; P2-C3-C4-O5 70°; C3-C4-O5-C6 -176°; C4-O5-C6-C7 -2°; C1-P2-N13-C14 110°; P2 on N13 equatorial; C17 on C16 equatorial; C19 on C20 axial; C21 on C20 equatorial,4.38
4,C1-P2-C3-C4 62°; P2-C3-C4-O5 76°; C3-C4-O5-C6 -174°; C4-O5-C6-C7 -2°; C1-P2-N13-C14 -32°; P2 on N13 axial; C17 on C16 equatorial; C19 on C20 axial; C21 on C20 equatorial,4.97
5,C1-P2-C3-C4 -79°; P2-C3-C4-O5 -179°; C3-C4-O5-C6 67°; C4-O5-C6-C7 57°; C1-P2-N13-C14 -41°; P2 on N13 equatorial; C17 on C16 axial; C19 on C20 equatorial; C21 on C20 axial; hydrogen bond N15-H···O23 2.11 Å,5.40

### C[P@@](CCOc1ccccc1Br)N1CN[C@H]2CCC[C@]2(CCO)C1

conformer,shape,ΔE (kcal/mol)
1,C1-P2-C3-C4 -67°; P2-C3-C4-O5 76°; C3-C4-O5-C6 72°; C4-O5-C6-C7 10°; C1-P2-N13-C14 107°; P2 on N13 equatorial; C17 on C16 equatorial; C19 on C20 equatorial; C21 on C20 axial; hydrogen bond O23-H···N15 1.87 Å,0.00
2,C1-P2-C3-C4 -79°; P2-C3-C4-O5 63°; C3-C4-O5-C6 74°; C4-O5-C6-C7 5°; C1-P2-N13-C14 113°; P2 on N13 equatorial; C17 on C16 equatorial; C19 on C20 equatorial; C21 on C20 axial,1.73
3,C1-P2-C3-C4 167°; P2-C3-C4-O5 62°; C3-C4-O5-C6 -178°; C4-O5-C6-C7 95°; C1-P2-N13-C14 -54°; P2 on N13 equatorial; C17 on C16 equatorial; C19 on C20 equatorial; C21 on C20 axial; hydrogen bond N15-H···O23 2.01 Å,3.35
4,C1-P2-C3-C4 29°; P2-C3-C4-O5 -178°; C3-C4-O5-C6 78°; C4-O5-C6-C7 4°; C1-P2-N13-C14 -65°; P2 on N13 equatorial; C17 on C16 equatorial; C19 on C20 equatorial; C21 on C20 axial,4.61
5,C1-P2-C3-C4 -72°; P2-C3-C4-O5 77°; C3-C4-O5-C6 179°; C4-O5-C6-C7 1°; C1-P2-N13-C14 -164°; P2 on N13 equatorial; C17 on C16 equatorial; C19 on C20 equatorial; C21 on C20 axial,4.93

### C[P@@](CCOc1ccnnc1)[C@@]1(Br)CNc2c(F)ncc(F)c21

conformer,shape,ΔE (kcal/mol)
1,C1-P2-C3-C4 -91°; P2-C3-C4-O5 62°; C3-C4-O5-C6 179°; C4-O5-C6-C7 1°; C1-P2-C12-Br13 69°,0.00
2,C1-P2-C3-C4 -93°; P2-C3-C4-O5 178°; C3-C4-O5-C6 179°; C4-O5-C6-C7 -179°; C1-P2-C12-Br13 -66°,0.86
3,C1-P2-C3-C4 -155°; P2-C3-C4-O5 70°; C3-C4-O5-C6 -176°; C4-O5-C6-C7 -2°; C1-P2-C12-Br13 -46°,1.06
4,C1-P2-C3-C4 -75°; P2-C3-C4-O5 -172°; C3-C4-O5-C6 75°; C4-O5-C6-C7 -174°; C1-P2-C12-Br13 72°,1.22
5,C1-P2-C3-C4 -69°; P2-C3-C4-O5 -44°; C3-C4-O5-C6 -67°; C4-O5-C6-C7 166°; C1-P2-C12-Br13 73°,1.34

### C[P@@](CCOc1ccnnc1)[C@]1(Br)CNc2c(F)ncc(F)c21

conformer,shape,ΔE (kcal/mol)
1,C1-P2-C3-C4 -95°; P2-C3-C4-O5 62°; C3-C4-O5-C6 180°; C4-O5-C6-C7 -178°; C1-P2-C12-Br13 -174°,0.00
2,C1-P2-C3-C4 178°; P2-C3-C4-O5 53°; C3-C4-O5-C6 -171°; C4-O5-C6-C7 -4°; C1-P2-C12-Br13 -178°,0.12
3,C1-P2-C3-C4 -168°; P2-C3-C4-O5 161°; C3-C4-O5-C6 80°; C4-O5-C6-C7 0°; C1-P2-C12-Br13 71°,0.48
4,C1-P2-C3-C4 -86°; P2-C3-C4-O5 -179°; C3-C4-O5-C6 178°; C4-O5-C6-C7 1°; C1-P2-C12-Br13 -174°,0.53
5,C1-P2-C3-C4 -90°; P2-C3-C4-O5 64°; C3-C4-O5-C6 -180°; C4-O5-C6-C7 2°; C1-P2-C12-Br13 68°,0.97

### C[P@@](CCS(C)(=O)=O)[C@@H](NC(=O)Oc1cocc1O)c1csnn1

conformer,shape,ΔE (kcal/mol)
1,C1-P2-C3-C4 -80°; P2-C3-C4-S5 157°; C3-C4-S5-C6 62°; C1-P2-C9-N10 -59°; P2-C9-N10-C11 -94°; hydrogen bond O19-H···O12 1.78 Å,0.00
2,C1-P2-C3-C4 179°; P2-C3-C4-S5 173°; C3-C4-S5-C6 67°; C1-P2-C9-N10 -51°; P2-C9-N10-C11 -101°,0.80
3,C1-P2-C3-C4 21°; P2-C3-C4-S5 82°; C3-C4-S5-C6 166°; C1-P2-C9-N10 68°; P2-C9-N10-C11 -104°; hydrogen bond O19-H···O12 1.79 Å,1.56
4,C1-P2-C3-C4 -171°; P2-C3-C4-S5 69°; C3-C4-S5-C6 -79°; C1-P2-C9-N10 -154°; P2-C9-N10-C11 -64°; hydrogen bond O19-H···O7 1.86 Å,2.50
5,C1-P2-C3-C4 49°; P2-C3-C4-S5 179°; C3-C4-S5-C6 -69°; C1-P2-C9-N10 74°; P2-C9-N10-C11 -167°,4.53

### C[P@@](CCS(C)(=O)=O)[C@@H]1CCC[C@H](N)C1

conformer,shape,ΔE (kcal/mol)
1,C1-P2-C3-C4 54°; P2-C3-C4-S5 179°; C3-C4-S5-C6 179°; C1-P2-C9-C10 -166°; C12-C13-N14-H34 60°; P2 on C9 equatorial; N14 on C13 equatorial,0.00
2,C1-P2-C3-C4 57°; P2-C3-C4-S5 -170°; C3-C4-S5-C6 -65°; C1-P2-C9-C10 -167°; C12-C13-N14-H34 60°; P2 on C9 equatorial; N14 on C13 equatorial,0.02
3,C1-P2-C3-C4 52°; P2-C3-C4-S5 174°; C3-C4-S5-C6 180°; C1-P2-C9-C10 -164°; C12-C13-N14-H34 -60°; P2 on C9 equatorial; N14 on C13 equatorial,0.03
4,C1-P2-C3-C4 -73°; P2-C3-C4-S5 179°; C3-C4-S5-C6 69°; C1-P2-C9-C10 84°; C12-C13-N14-H34 60°; P2 on C9 equatorial; N14 on C13 equatorial,0.69
5,C1-P2-C3-C4 -82°; P2-C3-C4-S5 -175°; C3-C4-S5-C6 -69°; C1-P2-C9-C10 -58°; C12-C13-N14-H34 57°; P2 on C9 equatorial; N14 on C13 equatorial,1.28